Bond dissociation enthalpies (computed, gas phase, 298.15 K, from a machine-learned potential, ±0.5 kcal/mol)

**CC(=O)CC(CO)CO**

bond: radicals formed, bond dissociation enthalpy (kcal/mol)
C-C: [CH3] (methyl radical) + O=[C]CC(CO)CO, 86.6
C-C: C[C]=O (acetyl radical) + [CH2]C(CO)CO, 86.5
C-C: [CH2]C(C)=O + OC[CH]CO, 87.3
C-C: CC(=O)C[CH]CO + [CH2]O, 88.0
C-O: [CH2]C(CO)CC(C)=O + [OH] (hydroxyl radical), 97.1
C-H: [CH2]C(=O)CC(CO)CO + [H] (hydrogen atom), 96.8
C-H: CC(=O)[CH]C(CO)CO + [H] (hydrogen atom), 94.2
C-H: CC(=O)C[C](CO)CO + [H] (hydrogen atom), 97.2
C-H: CC(=O)CC([CH]O)CO + [H] (hydrogen atom), 94.7
O-H: CC(=O)CC(C[O])CO + [H] (hydrogen atom), 106.8

**NC1CC(=O)N(c2ccccc2)C1**

C-N: [NH2] (amino radical) + O=C1C[CH]CN1c1ccccc1, 84.9
C-N: NC1C[N]C(=O)C1 + [c]1ccccc1 (phenyl radical), 108.5
N-H: [NH]C1CC(=O)N(c2ccccc2)C1 + [H] (hydrogen atom), 100.5
C-H: N[C]1CC(=O)N(c2ccccc2)C1 + [H] (hydrogen atom), 91.3
C-H: NC1[CH]C(=O)N(c2ccccc2)C1 + [H] (hydrogen atom), 95.0
C-H: NC1CC(=O)N(c2[c]cccc2)C1 + [H] (hydrogen atom), 111.9
C-H: NC1CC(=O)N(c2c[c]ccc2)C1 + [H] (hydrogen atom), 112.5
C-H: NC1CC(=O)N(c2cc[c]cc2)C1 + [H] (hydrogen atom), 113.4
C-H: NC1[CH]N(c2ccccc2)C(=O)C1 + [H] (hydrogen atom), 93.4